**Deprotonation enthalpies of N#CC=CC=CB(O)O (calculated, isolated molecules, 298.15 K, machine-learned potential, ±2 kJ/mol)**

| ion formed | atom | deprotonation enthalpy (kJ/mol) |
| --- | --- | --- |
| N#CC=CC=CB([O-])O | O | 1445.3 |